# Computed enthalpies of isomers (gas phase, 298.15 K, ±0.2 kcal/mol)

## C12H22N2O

isomer	enthalpy above the lowest of these (kcal/mol)
CC(=O)N[C@H]1CCCC[C@@H]2NCCC[C@@H]21	0.0
CC(=O)N[C@H]1CCCC[C@H]2NCCC[C@@H]21	1.1
CC(=O)N[C@H]1CCCC[C@@H]2NCCC[C@H]21	1.1
CC(=O)N[C@H]1CCCC[C@H]2NCCC[C@H]21	2.7

## C4H9BrN2

isomer	enthalpy above the lowest of these (kcal/mol)
NCC/N=C/CBr	0.0
NCC/N=C\CBr	3.9

## C6H11BrO

isomer	enthalpy above the lowest of these (kcal/mol)
OCC[C@H]1CC[C@@H]1Br	0.0
OCC[C@H]1CC[C@H]1Br	1.8

## C10H13N

isomer	enthalpy above the lowest of these (kcal/mol)
NCC/C=C/c1ccccc1	0.0
NCC/C=C\c1ccccc1	1.5

## C3H6ClFOS

isomer	enthalpy above the lowest of these (kcal/mol)
C[S@](=O)[C@H](Cl)CF	0.0
C[S@](=O)[C@@H](Cl)CF	0.3

## C12H15F3N2O6S

isomer	enthalpy above the lowest of these (kcal/mol)
CC(=O)C[C@H]1OCC[C@]2(OC(F)(F)F)S[C@]2(/C(=N/O)NC(C)=O)O1	0.0
CC(=O)C[C@H]1OCC[C@]2(OC(F)(F)F)S[C@]2(/C(=N\O)NC(C)=O)O1	5.1
CC(=O)C[C@H]1OCC[C@]2(OC(F)(F)F)S[C@@]2(/C(=N/O)NC(C)=O)O1	22.4